Conformers, computed (isolated molecules, atoms numbered as in the SMILES, hydrogens last, machine-learned potential, ±0.4 kJ/mol)

NN[C@H]1CCOCC[C@@]1(F)/C=N/c1ccccc1:

{"conformer": "1", "shape": "H19-N1-N2-C3 86°; N1-N2-C3-C4 70°; C8-C9-C11-N12 28°; C11-N12-C13-C14 -43°", "energy_above_the_lowest_kj_per_mol": 0.0}
{"conformer": "2", "shape": "H19-N1-N2-C3 -80°; N1-N2-C3-C4 153°; C8-C9-C11-N12 30°; C11-N12-C13-C14 47°", "energy_above_the_lowest_kj_per_mol": 7.4}
{"conformer": "3", "shape": "H19-N1-N2-C3 -96°; N1-N2-C3-C4 70°; C8-C9-C11-N12 60°; C11-N12-C13-C14 -42°", "energy_above_the_lowest_kj_per_mol": 8.4}
{"conformer": "4", "shape": "H19-N1-N2-C3 -85°; N1-N2-C3-C4 74°; C8-C9-C11-N12 68°; C11-N12-C13-C14 -137°; hydrogen bond N2-H···N12 2.13 Å", "energy_above_the_lowest_kj_per_mol": 12.3}
{"conformer": "5", "shape": "H19-N1-N2-C3 31°; N1-N2-C3-C4 73°; C8-C9-C11-N12 36°; C11-N12-C13-C14 136°", "energy_above_the_lowest_kj_per_mol": 12.9}

NN[C@H]1CCOCC[C@@]1(F)/C=N\c1ccccc1:

{"conformer": "1", "shape": "H19-N1-N2-C3 145°; N1-N2-C3-C4 -53°; C8-C9-C11-N12 -121°; C11-N12-C13-C14 -95°", "energy_above_the_lowest_kj_per_mol": 0.0}
{"conformer": "2", "shape": "H19-N1-N2-C3 148°; N1-N2-C3-C4 -58°; C8-C9-C11-N12 -103°; C11-N12-C13-C14 -101°", "energy_above_the_lowest_kj_per_mol": 5.9}
{"conformer": "3", "shape": "H19-N1-N2-C3 85°; N1-N2-C3-C4 163°; C8-C9-C11-N12 -90°; C11-N12-C13-C14 -100°", "energy_above_the_lowest_kj_per_mol": 10.4}
{"conformer": "4", "shape": "H19-N1-N2-C3 -33°; N1-N2-C3-C4 69°; C8-C9-C11-N12 -105°; C11-N12-C13-C14 -92°", "energy_above_the_lowest_kj_per_mol": 11.0}

NN[C@H]1CCS[C@@H]1NO:

{"conformer": "1", "shape": "H10-N1-N2-C3 -32°; N1-N2-C3-C4 64°; S6-C7-N8-O9 160°; C7-N8-O9-H20 127°", "energy_above_the_lowest_kj_per_mol": 0.0}
{"conformer": "2", "shape": "H10-N1-N2-C3 -153°; N1-N2-C3-C4 -50°; S6-C7-N8-O9 -71°; C7-N8-O9-H20 106°", "energy_above_the_lowest_kj_per_mol": 4.1}
{"conformer": "3", "shape": "H10-N1-N2-C3 164°; N1-N2-C3-C4 166°; S6-C7-N8-O9 150°; C7-N8-O9-H20 74°", "energy_above_the_lowest_kj_per_mol": 4.2}
{"conformer": "4", "shape": "H10-N1-N2-C3 -31°; N1-N2-C3-C4 68°; S6-C7-N8-O9 -71°; C7-N8-O9-H20 108°", "energy_above_the_lowest_kj_per_mol": 5.6}
{"conformer": "5", "shape": "H10-N1-N2-C3 -29°; N1-N2-C3-C4 -64°; S6-C7-N8-O9 160°; C7-N8-O9-H20 128°", "energy_above_the_lowest_kj_per_mol": 5.9}

NN[C@H]1CCSC[C@H](C[C@H]2CC[C@H]2C(F)F)C1:

{"conformer": "1", "shape": "H18-N1-N2-C3 -88°; N1-N2-C3-C4 74°; C7-C8-C9-C10 169°; C8-C9-C10-C11 81°; C12-C13-C14-F15 53°", "energy_above_the_lowest_kj_per_mol": 0.0}
{"conformer": "2", "shape": "H18-N1-N2-C3 86°; N1-N2-C3-C4 163°; C7-C8-C9-C10 -175°; C8-C9-C10-C11 -177°; C12-C13-C14-F15 173°", "energy_above_the_lowest_kj_per_mol": 6.0}
{"conformer": "3", "shape": "H18-N1-N2-C3 91°; N1-N2-C3-C4 176°; C7-C8-C9-C10 71°; C8-C9-C10-C11 64°; C12-C13-C14-F15 44°", "energy_above_the_lowest_kj_per_mol": 8.3}
{"conformer": "4", "shape": "H18-N1-N2-C3 -88°; N1-N2-C3-C4 71°; C7-C8-C9-C10 75°; C8-C9-C10-C11 67°; C12-C13-C14-F15 172°", "energy_above_the_lowest_kj_per_mol": 10.5}
{"conformer": "5", "shape": "H18-N1-N2-C3 87°; N1-N2-C3-C4 62°; C7-C8-C9-C10 -61°; C8-C9-C10-C11 81°; C12-C13-C14-F15 -69°", "energy_above_the_lowest_kj_per_mol": 13.0}

NNC1CCSCC1:

{"conformer": "1", "shape": "H9-N1-N2-C3 153°; N1-N2-C3-C4 -71°; N2 on C3 equatorial", "energy_above_the_lowest_kj_per_mol": 0.0}
{"conformer": "2", "shape": "H9-N1-N2-C3 -32°; N1-N2-C3-C4 -173°; N2 on C3 equatorial", "energy_above_the_lowest_kj_per_mol": 2.4}
{"conformer": "3", "shape": "H9-N1-N2-C3 91°; N1-N2-C3-C4 -58°; N2 on C3 equatorial", "energy_above_the_lowest_kj_per_mol": 4.2}
{"conformer": "4", "shape": "H9-N1-N2-C3 -87°; N1-N2-C3-C4 -60°; N2 on C3 equatorial", "energy_above_the_lowest_kj_per_mol": 4.6}

NN[C@H]1CCSCO1:

{"conformer": "1", "shape": "H9-N1-N2-C3 -162°; N1-N2-C3-C4 175°; N2 on C3 equatorial", "energy_above_the_lowest_kj_per_mol": 0.0}
{"conformer": "2", "shape": "H9-N1-N2-C3 90°; N1-N2-C3-C4 77°; N2 on C3 equatorial", "energy_above_the_lowest_kj_per_mol": 16.7}
{"conformer": "3", "shape": "H9-N1-N2-C3 155°; N1-N2-C3-C4 -68°", "energy_above_the_lowest_kj_per_mol": 19.3}
{"conformer": "4", "shape": "H9-N1-N2-C3 -80°; N1-N2-C3-C4 -56°; N2 on C3 equatorial", "energy_above_the_lowest_kj_per_mol": 21.1}
{"conformer": "5", "shape": "H9-N1-N2-C3 -80°; N1-N2-C3-C4 -59°", "energy_above_the_lowest_kj_per_mol": 22.2}